Calculated isomers (isolated molecules, 298.15 K)

C7H10N2O2S2 (±0.02 eV):

isomer: ΔH relative to the lowest isomer listed (eV)
Nc1cccc(S(=O)(=O)NCS)c1: 0.000
NCNS(=O)(=O)c1cccc(S)c1: 0.146
CO[C@]1(SC)Cc2nnoc2CS1: 1.946

C7H13BrO2 (±0.009 eV):

OCCCC[C@H](Br)[C@H]1CO1: 0.000
OCCCC[C@H](Br)[C@@H]1CO1: 0.009

C13H19NO2Si (±0.012 eV):

COc1ccc(CC(=O)/N=C\[Si](C)(C)C)cc1: 0.000
COc1ccc(CC(=O)/N=C/[Si](C)(C)C)cc1: 0.001

C18H33NO2S (±0.04 eV):

O[C@H](CN[C@H]1CCCC[C@H]2SCC[C@@H]21)COC1CCCCC1: 0.000
COC[C@H](C)[C@H]1[C@H](CC(=O)[C@@H]2CCCNC2)SC[C@@H]1C(C)C: 0.231

C11H11NO2 (±0.01 eV):

COCO/C=C\c1ccc(C#N)cc1: 0.000
COCO/C=C/c1ccc(C#N)cc1: 0.041

C9H18O2S (±0.02 eV):

C[C@H](CS)OC(=O)CC(C)(C)C: 0.000
CSC[C@H](OC(C)=O)C(C)(C)C: 0.078
CC(C)(C)COC(=S)CCCO: 0.908
CC(C)(C)C/C=C/CS(C)(=O)=O: 1.165
C[S@](=O)C[C@@H](CC=O)C(C)(C)C: 1.517
CO[C@]1(SC)CCOC[C@@H](C)C1: 1.563
CS(=O)(=O)CCCCCC1CC1: 1.751
COC(CSC)(OC)C1CCC1: 2.367